Geometry (calculated, gas phase, Å, at the energy minimum)

O/C=C(\O)Cc1ccccc1, C9H10O2:

Rotational constants (GHz): 2.701, 0.583, 0.548

21
O/C=C(\O)Cc1ccccc1 C9H10O2
H 0.8171 0.4590 2.0396
H 0.6984 -1.2767 1.7544
H -1.1926 -2.1448 0.6747
C 0.7238 -0.3009 1.2635
H -0.1925 1.9715 0.1042
H -3.7931 0.3898 -1.5962
H 1.0625 -1.2008 -1.0388
C 2.9595 0.5936 0.5441
O 4.0268 0.6378 -0.3004
C -1.4251 -1.1728 0.2584
H 3.0381 1.2602 1.3867
H 3.8481 0.0097 -1.0088
C -2.8911 0.2501 -1.0179
O 1.9590 -1.0792 -0.7110
C -2.5868 -0.9976 -0.4912
C 1.9158 -0.2170 0.3689
C -2.0285 1.3216 -0.7975
H -3.2498 -1.8343 -0.6594
C -0.8697 1.1421 -0.0553
H -2.2607 2.2950 -1.2059
C -0.5591 -0.1064 0.4879

O/C=C(/O)Cc1ccco1, C7H8O3:

Rotational constants (GHz): 2.368, 0.982, 0.766

18
O/C=C(/O)Cc1ccco1 C7H8O3
H -1.8133 1.2597 -0.0034
C 0.0744 0.5958 -0.6642
C 1.9916 -0.0644 -1.5165
C -0.9960 -1.6432 1.4275
O 0.7802 -0.5069 -1.0675
H 0.5120 2.7167 -0.6244
O -1.4284 0.5488 2.2691
C -1.2753 0.3197 -0.1045
C 2.0673 1.2810 -1.4122
H 2.9038 1.8932 -1.6963
C 0.8170 1.7117 -0.8549
H -1.2906 0.0968 3.1052
H 2.6638 -0.8201 -1.8762
O -0.7400 -2.5335 0.4142
H -1.0168 -2.0982 2.4093
C -1.2286 -0.3425 1.2411
H -0.1926 -2.0989 -0.2478
H -1.8285 -0.3157 -0.7984

O/C=C(\O)Cc1ccco1, C7H8O3:

Rotational constants (GHz): 3.409, 0.724, 0.668

18
O/C=C(\O)Cc1ccco1 C7H8O3
O -0.0224 0.8316 2.0141
C -0.3972 -0.9842 -1.8341
H 1.9303 -0.3800 -0.4376
C 1.7102 1.8694 0.8770
H 0.7958 2.8608 2.1887
H -2.3636 -1.4937 -2.8182
C -2.2613 -1.3254 -0.6603
C -0.1212 -0.8373 -0.5166
O -1.2566 -1.0454 0.2224
C -1.7924 -1.3050 -1.9274
H 0.3046 -0.8729 -2.6412
H 1.3393 -1.2984 0.9471
O 1.5482 3.0086 1.6049
H 2.5255 1.9089 0.1743
C 1.1001 -0.4828 0.2584
H -0.7581 0.2717 1.7470
C 0.9445 0.7893 1.0299
H -3.2257 -1.5153 -0.2285